Computed conformers of CCCC(=O)/C=C\CS(C)(=O)=O (gas phase, atoms numbered as in the SMILES, hydrogens last, ±0.004 eV):

conformer: shape | ΔE (eV)
1: C1-C2-C3-C4 -179°; C2-C3-C4-O5 -2°; C3-C4-C6-C7 -161°; C6-C7-C8-S9 -108°; C7-C8-S9-C10 69° | 0.000
2: C1-C2-C3-C4 72°; C2-C3-C4-O5 10°; C3-C4-C6-C7 -162°; C6-C7-C8-S9 -107°; C7-C8-S9-C10 69° | 0.004
3: C1-C2-C3-C4 -61°; C2-C3-C4-O5 116°; C3-C4-C6-C7 158°; C6-C7-C8-S9 109°; C7-C8-S9-C10 -69° | 0.022